Geometry, computed (isolated molecules, Å, at the energy minimum):

27
C8H13N2O3P
C 0.7482 3.2899 -1.1515
H -4.4583 -1.1277 0.0923
H -1.2419 -2.4091 0.7973
H -3.5230 -2.6163 0.3622
H 2.1846 -0.7597 1.9343
C 1.4598 -1.2735 1.3014
H 0.9424 4.1304 -1.8009
C 0.1339 2.1502 -1.6512
O -2.5002 -0.8186 0.4752
H 1.0356 2.1993 2.0333
H 1.2951 -2.2658 1.7406
C -3.5140 -1.6260 -0.1018
C 0.2081 1.0932 0.3903
O -0.8188 -1.5551 -0.9608
C 1.0960 3.3159 0.1920
H 1.5701 4.1860 0.6234
P -0.1370 -0.3564 1.4699
N 1.9920 -1.3427 -0.0485
H -3.3659 -1.7364 -1.1751
H 1.3116 -1.8193 -0.6313
C -1.2291 -1.3989 0.3661
N -0.1253 1.0706 -0.9103
O 3.1083 -2.2579 0.0003
H -0.6477 -0.6440 -1.2780
H -0.1584 2.0917 -2.6912
C 0.8085 2.2084 0.9760
H 3.8254 -1.7282 -0.3539
SMILES: CO[C@@H](O)[P@@](CNO)c1ccccn1